## Electron affinities of radicals, computed (gas phase, 298.15 K, ±2 kJ/mol)

radical	anion	electron affinity (kJ/mol)
O=C[CH]CC(=O)c1ccco1	O=C[CH-]CC(=O)c1ccco1	203
O=CC[CH]C(=O)c1ccco1	O=CC[CH-]C(=O)c1ccco1	233
O=C[CH]CC(=O)c1cccs1	O=C[CH-]CC(=O)c1cccs1	237
O=CC[CH]C(=O)c1cccs1	O=CC[CH-]C(=O)c1cccs1	238